Reaction energies (computed, isolated molecules, 298.15 K, ±0.03 eV)

reaction: type; ΔH (eV)
SC1C=COC1 + Cl = SC1COC(Cl)C1: addition of hydrogen chloride to the C=C bond; -0.631
SC1C=COC1 + O = OC1CC(S)CO1: addition of water to the C=C bond; -0.629
C=C(C(N)=O)C1CO1 + Br = NC(=O)C(CBr)C1CO1: addition of hydrogen bromide to the C=C bond; -0.743
C=C(C(N)=O)C1CO1 + C=CC=C = NC(=O)C1(C2CO2)CC=CCC1: Diels-Alder reaction with 1,3-butadiene; -1.744
CCCC(C)(C)Br + Cl = CCCC(C)(C)Cl + Br: exchange of bromine for chlorine; 0.070
CCCC(C)(C)Br = C=C(C)CCC + Br: loss of hydrogen bromide; 0.838
CCCNC(=O)OCN + O = CCCNC(=O)O + NCO: hydrolysis of the C(=O)-O bond; 0.134
CCCNC(=O)OCN + ClCl = CC(Cl)CNC(=O)OCN + Cl: chlorination of a saturated carbon; -1.413
COCCCCC(C)C + C = CC + CCCCCCOC: exchange of groups with methane; 0.199
COCCCCC(C)C + C = CCC(C)C + CCCOC: exchange of groups with methane; 0.120
CC(=O)OC=CCOO + ClCl = CC(=O)OC=CC(Cl)OO + Cl: chlorination of a saturated carbon; -1.401
CC(=O)OC=CCOO + Br = CC(=O)OC(Br)CCOO: addition of hydrogen bromide to the C=C bond; -0.788
O=c1ccoc(O)c1 + O[N+](=O)[O-] = O=c1cc(O)oc([N+](=O)[O-])c1 + O: nitration of the aromatic ring with nitric acid; -0.976
O=c1ccoc(O)c1 + ClCl = O=c1cc(O)occ1Cl + Cl: chlorination of the aromatic ring; -1.107
CC(CCS)C1CC1 + ClCl = CC(CCS)C1(Cl)CC1 + Cl: chlorination of a saturated carbon; -1.331
CC(CCS)C1CC1 + C = CCC(C)C1CC1 + CS: exchange of groups with methane; 0.188
CC(C)(C=O)CC1CC1 + CO = COC(O)C(C)(C)CC1CC1: addition of methanol to the carbonyl group; -0.498
CC(C)(C=O)CC1CC1 + C#N = CC(C)(CC1CC1)C(O)C#N: addition of hydrogen cyanide to the carbonyl group; -0.646
COOCCC(C)C + ClCl = COOC(Cl)CC(C)C + Cl: chlorination of a saturated carbon; -1.487
COOCCC(C)C + C = CCC(C)C + COOC: exchange of groups with methane; 0.248
COC(C)O + C = CC + COCO: exchange of groups with methane; 0.366
COC(C)O + ClCl = COC(O)CCl + Cl: chlorination of a saturated carbon; -1.182